Reaction enthalpies from bond strengths, calculated (gas phase, 298.15 K, bond dissociation enthalpies in kJ/mol, from a machine-learned potential, ±2 kJ/mol):

CC1CCCC1CO + bromine, BrBr → CC1CCC(Br)C1CO + hydrogen bromide, Br: ΔH -63.0 kJ/mol
  broken: C-H in CC1CCCC1CO 403.4, Br-Br in bromine, BrBr 192.5
  formed: C-Br in CC1CCC(Br)C1CO 294.2, H-Br in hydrogen bromide, Br 364.7

CC1CCCC1N(C)C + hydrogen peroxide, OO → CN(C)C1CCCC1CO + water, O: ΔH -266.8 kJ/mol
  broken: C-H in CC1CCCC1N(C)C 424.3, O-O in hydrogen peroxide, OO 209.5
  formed: C-O in CN(C)C1CCCC1CO 404.2, H-O in water, O 496.4

CC1CCCC1O + hydrogen bromide, Br → CC1CCCC1Br + water, O: ΔH -33.5 kJ/mol
  broken: C-O in CC1CCCC1O 389.8, Br-H in hydrogen bromide, Br 364.7
  formed: C-Br in CC1CCCC1Br 291.6, O-H in water, O 496.4